# Conformers (computed, isolated molecules, atoms numbered as in the SMILES, hydrogens last, machine-learned potential, ±0.1 kcal/mol)

## C1CCC(CCC[C@H]2CCCCN2)CC1

{"conformer": "1", "shape": "C3-C4-C5-C6 172°; C4-C5-C6-C7 -170°; C5-C6-C7-C8 -58°; C6-C7-C8-C9 179°", "delta_e_kcal_per_mol": 0.00}
{"conformer": "2", "shape": "C3-C4-C5-C6 63°; C4-C5-C6-C7 171°; C5-C6-C7-C8 174°; C6-C7-C8-C9 68°", "delta_e_kcal_per_mol": 0.24}
{"conformer": "3", "shape": "C3-C4-C5-C6 171°; C4-C5-C6-C7 -179°; C5-C6-C7-C8 -175°; C6-C7-C8-C9 -56°", "delta_e_kcal_per_mol": 0.31}
{"conformer": "4", "shape": "C3-C4-C5-C6 61°; C4-C5-C6-C7 -180°; C5-C6-C7-C8 -177°; C6-C7-C8-C9 -62°", "delta_e_kcal_per_mol": 0.63}
{"conformer": "5", "shape": "C3-C4-C5-C6 -62°; C4-C5-C6-C7 -175°; C5-C6-C7-C8 -61°; C6-C7-C8-C9 -176°", "delta_e_kcal_per_mol": 0.84}

## O=C(NC1CCCCC1)N1CNC[C@H]2OCC[C@@H]21

{"conformer": "1", "shape": "O1-C2-N3-C4 -11°; C2-N3-C4-C5 -75°; O1-C2-N10-C11 -147°; N3 on C4 equatorial", "delta_e_kcal_per_mol": 0.00}
{"conformer": "2", "shape": "O1-C2-N3-C4 -7°; C2-N3-C4-C5 83°; O1-C2-N10-C11 -145°; N3 on C4 equatorial", "delta_e_kcal_per_mol": 0.37}
{"conformer": "3", "shape": "O1-C2-N3-C4 -2°; C2-N3-C4-C5 -77°; O1-C2-N10-C11 22°; N3 on C4 equatorial", "delta_e_kcal_per_mol": 0.82}
{"conformer": "4", "shape": "O1-C2-N3-C4 -132°; C2-N3-C4-C5 -177°; O1-C2-N10-C11 -140°; N3 on C4 equatorial", "delta_e_kcal_per_mol": 1.74}
{"conformer": "5", "shape": "O1-C2-N3-C4 -11°; C2-N3-C4-C5 -74°; O1-C2-N10-C11 -149°; N3 on C4 equatorial", "delta_e_kcal_per_mol": 2.56}

## C=C[C@H]1CC[C@H]1Cl

{"conformer": "1", "shape": "C1-C2-C3-C4 131°", "delta_e_kcal_per_mol": 0.00}
{"conformer": "2", "shape": "C1-C2-C3-C4 126°", "delta_e_kcal_per_mol": 0.38}

## C=C[C@H]1CC[C@@H]1Cl

{"conformer": "1", "shape": "C1-C2-C3-C4 131°", "delta_e_kcal_per_mol": 0.00}
{"conformer": "2", "shape": "C1-C2-C3-C4 10°", "delta_e_kcal_per_mol": 0.06}
{"conformer": "3", "shape": "C1-C2-C3-C4 135°", "delta_e_kcal_per_mol": 2.55}
{"conformer": "4", "shape": "C1-C2-C3-C4 9°", "delta_e_kcal_per_mol": 2.69}